Enthalpies of isomers, computed (isolated molecules, 298.15 K):

C11H14N6O3 (±0.3 kcal/mol)

isomer: relative enthalpy (kcal/mol)
CCO[C@H](CC(=O)c1cn[nH]n1)c1[nH]ncc1/C=N\O: 0.0
CCO[C@H](CC(=O)c1cn[nH]n1)c1[nH]ncc1/C=N/O: 0.1

C20H31NS (±0.3 kcal/mol)

C[C@H](c1cccc(C(C)(C)C)c1)[C@H]1CCCC[C@@H]2NCS[C@H]12: 0.0
C[C@H](c1cccc(C(C)(C)C)c1)[C@H]1CCCC[C@H]2NCS[C@@H]12: 1.0
C[C@H](c1cccc(C(C)(C)C)c1)[C@@H]1CCCC[C@H]2NCS[C@@H]12: 1.5
C[C@H](c1cccc(C(C)(C)C)c1)[C@H]1CCCC[C@@H]2NCS[C@@H]12: 2.5

C5H10FP (±0.3 kcal/mol)

CP(C)/C=C/CF: 0.0
C=CCC[P@H]CF: 10.9

C4H8O3S (±0.18 kcal/mol)

C[S@](=O)/C=C/C(O)O: 0.0
C[S@](=O)/C=C\C(O)O: 0.6

C9H12O2 (±0.2 kcal/mol)

CC#C[C@H]1CC[C@H](CO)C1=O: 0.0
CC#C[C@H]1CC[C@@H](CO)C1=O: 0.2

C7H9BrO (±0.19 kcal/mol)

CC#CC[C@H](Br)[C@H]1CO1: 0.0
CC#CC[C@H](Br)[C@@H]1CO1: 0.3

C10H13P (±0.2 kcal/mol)

CP(C)[C@H]1C=CC2=CC=C[C@H]21: 0.0
CP(C)[C@H]1C=CC2=CC=C[C@@H]21: 1.9

C9H13N3O (±0.6 kcal/mol)

NC[C@H](Cc1ccncc1)C(N)=O: 0.0
CC(=O)Nc1cnnc(C(C)C)c1: 20.5
c1cnc(CO[C@H]2CCCN2)cn1: 33.0